Reaction enthalpies from bond strengths, calculated (gas phase, 298.15 K, bond dissociation enthalpies in kJ/mol, machine-learned potential, ±2 kJ/mol)

O=C(O)c1ccc(Cl)s1 + chlorine, ClCl → hydrogen chloride, Cl + O=C(O)c1cc(Cl)c(Cl)s1
Broken: H-C in O=C(O)c1ccc(Cl)s1 491.5, Cl-Cl in chlorine, ClCl 242.0
Formed: H-Cl in hydrogen chloride, Cl 431.1, C-Cl in O=C(O)c1cc(Cl)c(Cl)s1 412.5
ΔH = 733.5 - 843.6 = -110.1 kJ/mol

O=C(O)c1ccc(O)s1 + hydrogen bromide, Br → O=C(O)Br + 2-hydroxythiophene, Oc1cccs1
Broken: C-C in O=C(O)c1ccc(O)s1 472.7, Br-H in hydrogen bromide, Br 364.7
Formed: C-Br in O=C(O)Br 287.7, C-H in 2-hydroxythiophene, Oc1cccs1 493.5
ΔH = 837.4 - 781.2 = 56.2 kJ/mol